Torsional profiles of CCC=C=O (calculated, isolated molecules, the rest relaxed at each angle, atoms numbered as in the SMILES, hydrogens last, ±0.004 eV):

| C1-C2-C3-C4 angle (degrees) | torsional energy (eV) |
| --- | --- |
| -150 | 0.032 |
| -120 | 0.000 |
| -90 | 0.022 |
| -60 | 0.055 |
| -30 | 0.024 |
| 0 | 0.000 |
| 30 | 0.024 |
| 60 | 0.055 |
| 90 | 0.022 |
| 120 | 0.000 |
| 150 | 0.032 |
| 180 | 0.070 |